Tautomers, computed (isolated molecules, 298.15 K, machine-learned potential, ±0.5 kcal/mol)

tautomer A	tautomer B	ΔH (A to B) (kcal/mol)	ΔG (A to B) (kcal/mol)	B at equilibrium (%)
C=C(O)c1ccnc(OC)n1	COc1nccc(C(C)=O)n1	-6.8	-7.7	>99